Calculated geometry (isolated molecules, Å, at the energy minimum):

NC/C=C\C=C\c1ccc(N)cc1, C11H14N2

Rotational constants (GHz): 2.402, 0.261, 0.239

27
NC/C=C\C=C\c1ccc(N)cc1 C11H14N2
N -1.0233 3.9552 -3.0438
C -0.1260 2.7952 -3.0206
C -0.7904 1.4990 -3.3754
C -0.9057 0.4098 -2.5945
C -0.3747 0.2450 -1.2564
C -0.5178 -0.9004 -0.5632
C -0.0219 -1.1836 0.7803
C -0.1981 -2.4621 1.3175
C 0.2658 -2.7942 2.5817
C 0.9296 -1.8461 3.3595
N 1.3536 -2.1503 4.6534
C 1.1033 -0.5594 2.8387
C 0.6375 -0.2381 1.5764
H -1.3883 4.0878 -3.9784
H -1.8248 3.7701 -2.4533
H 0.3275 2.7443 -2.0330
H 0.6842 2.9977 -3.7229
H -1.2462 1.4659 -4.3598
H -1.4431 -0.4449 -2.9919
H 0.1581 1.0761 -0.8121
H -1.0484 -1.7183 -1.0421
H -0.7070 -3.2137 0.7274
H 0.1120 -3.7927 2.9703
H 2.1078 -1.5749 4.9882
H 1.5398 -3.1263 4.8109
H 1.6058 0.1921 3.4344
H 0.7907 0.7670 1.2082

NC/C=C/C=C\c1ccc([N+](=O)[O-])cc1, C11H12N2O2

Rotational constants (GHz): 1.133, 0.257, 0.218

27
NC/C=C/C=C\c1ccc([N+](=O)[O-])cc1 C11H12N2O2
N -3.4119 -1.1232 -0.8589
C -3.4140 -2.2524 0.0617
C -2.0790 -2.4680 0.7014
C -1.0103 -1.6771 0.5323
C 0.2665 -1.9575 1.1624
C 1.3751 -1.1923 1.1348
C 1.5289 0.1342 0.5248
C 2.7516 0.4623 -0.0756
C 2.9545 1.6978 -0.6690
C 1.9188 2.6194 -0.6439
N 2.1205 3.9305 -1.2678
O 1.1920 4.7252 -1.2321
O 3.2051 4.1508 -1.7879
C 0.7042 2.3458 -0.0346
C 0.5177 1.1029 0.5522
H -4.3515 -0.9338 -1.1776
H -2.8636 -1.3430 -1.6804
H -4.1466 -2.0463 0.8461
H -3.7262 -3.1978 -0.4007
H -1.9983 -3.3389 1.3443
H -1.1026 -0.8099 -0.1063
H 0.3378 -2.9090 1.6777
H 2.2738 -1.5988 1.5835
H 3.5484 -0.2690 -0.0846
H 3.8885 1.9550 -1.1424
H -0.0667 3.0996 -0.0178
H -0.4127 0.8935 1.0584

NC/C=C\C=C/c1ccc([N+](=O)[O-])cc1, C11H12N2O2

Rotational constants (GHz): 1.843, 0.203, 0.189

27
NC/C=C\C=C/c1ccc([N+](=O)[O-])cc1 C11H12N2O2
N 2.2704 4.4738 -1.3811
C 2.6060 3.0792 -1.0815
C 1.5576 2.0977 -1.5110
C 0.8219 1.2984 -0.7185
C 0.8936 1.2529 0.7321
C 0.2783 0.3591 1.5315
C -0.4965 -0.8162 1.1144
C -1.6333 -1.1772 1.8484
C -2.3987 -2.2764 1.4933
C -2.0042 -3.0291 0.3978
N -2.8065 -4.1938 0.0104
O -3.7851 -4.4602 0.6926
O -2.4491 -4.8265 -0.9725
C -0.8682 -2.7248 -0.3351
C -0.1164 -1.6186 0.0318
H 2.1964 4.6062 -2.3817
H 1.3595 4.6931 -0.9980
H 3.5456 2.8527 -1.5870
H 2.8045 2.9993 -0.0148
H 1.3635 2.0641 -2.5783
H 0.0861 0.6593 -1.1898
H 1.4444 2.0437 1.2243
H 0.3316 0.5215 2.6014
H -1.9242 -0.5789 2.7009
H -3.2828 -2.5564 2.0435
H -0.5841 -3.3530 -1.1641
H 0.7898 -1.3901 -0.5091